Calculated conformers (isolated molecules, atoms numbered as in the SMILES, hydrogens last, ±0.004 eV)

C#C[C@H]1CCCC[C@H](/C=C/[C@H]2C[C@H](SC(F)F)[C@H]2C)C1

conformer: shape | ΔE (eV)
1: C7-C8-C9-C10 -10°; C9-C10-C11-C12 136°; C12-C13-S14-C15 85°; C13-S14-C15-F16 61° | 0.000
2: C7-C8-C9-C10 -10°; C9-C10-C11-C12 3°; C12-C13-S14-C15 84°; C13-S14-C15-F16 62° | 0.011
3: C7-C8-C9-C10 -9°; C9-C10-C11-C12 -1°; C12-C13-S14-C15 84°; C13-S14-C15-F16 -57° | 0.013
4: C7-C8-C9-C10 124°; C9-C10-C11-C12 140°; C12-C13-S14-C15 84°; C13-S14-C15-F16 -66° | 0.025
5: C7-C8-C9-C10 118°; C9-C10-C11-C12 140°; C12-C13-S14-C15 74°; C13-S14-C15-F16 66° | 0.053

C#C[C@H]1CCCC[C@H](/C=C/[C@H]2C[C@@H](SC(F)F)[C@H]2C)C1

1: C7-C8-C9-C10 125°; C9-C10-C11-C12 136°; C12-C13-S14-C15 -171°; C13-S14-C15-F16 -59° | 0.000
2: C7-C8-C9-C10 120°; C9-C10-C11-C12 130°; C12-C13-S14-C15 -84°; C13-S14-C15-F16 -61° | 0.026
3: C7-C8-C9-C10 119°; C9-C10-C11-C12 5°; C12-C13-S14-C15 -86°; C13-S14-C15-F16 -62° | 0.026
4: C7-C8-C9-C10 -123°; C9-C10-C11-C12 7°; C12-C13-S14-C15 -172°; C13-S14-C15-F16 -60° | 0.029
5: C7-C8-C9-C10 -126°; C9-C10-C11-C12 7°; C12-C13-S14-C15 -172°; C13-S14-C15-F16 61° | 0.031

C#C[C@H]1CCCC[C@H](/C=C/[C@@H]2C[C@@H](SC(F)F)[C@@H]2C)C1

1: C7-C8-C9-C10 116°; C9-C10-C11-C12 -134°; C12-C13-S14-C15 -168°; C13-S14-C15-F16 168° | 0.000
2: C7-C8-C9-C10 -124°; C9-C10-C11-C12 -128°; C12-C13-S14-C15 -82°; C13-S14-C15-F16 -57° | 0.001
3: C7-C8-C9-C10 -144°; C9-C10-C11-C12 -7°; C12-C13-S14-C15 -83°; C13-S14-C15-F16 -61° | 0.009
4: C7-C8-C9-C10 122°; C9-C10-C11-C12 -131°; C12-C13-S14-C15 180°; C13-S14-C15-F16 173° | 0.034
5: C7-C8-C9-C10 121°; C9-C10-C11-C12 -130°; C12-C13-S14-C15 171°; C13-S14-C15-F16 -175° | 0.048

C#C[C@H]1CCCC[C@H](/C=C\[C@H]2C[C@H](SC(F)F)[C@H]2C)C1

1: C7-C8-C9-C10 129°; C9-C10-C11-C12 164°; C12-C13-S14-C15 171°; C13-S14-C15-F16 -167° | 0.000
2: C7-C8-C9-C10 135°; C9-C10-C11-C12 168°; C12-C13-S14-C15 -60°; C13-S14-C15-F16 -82° | 0.028
3: C7-C8-C9-C10 129°; C9-C10-C11-C12 71°; C12-C13-S14-C15 82°; C13-S14-C15-F16 -61° | 0.065
4: C7-C8-C9-C10 122°; C9-C10-C11-C12 177°; C12-C13-S14-C15 180°; C13-S14-C15-F16 -175° | 0.070
5: C7-C8-C9-C10 141°; C9-C10-C11-C12 177°; C12-C13-S14-C15 -179°; C13-S14-C15-F16 62° | 0.107

C#C[C@H]1CCCC[C@@H](NC(=O)Nc2ccc3nccnc3c2)C1

1: C7-C8-N9-C10 -161°; C8-N9-C10-O11 10°; N9-C10-N12-C13 -176°; C10-N12-C13-C14 -14° | 0.000
2: C7-C8-N9-C10 -74°; C8-N9-C10-O11 -11°; N9-C10-N12-C13 175°; C10-N12-C13-C14 17° | 0.020
3: C7-C8-N9-C10 -158°; C8-N9-C10-O11 10°; N9-C10-N12-C13 -177°; C10-N12-C13-C14 -16° | 0.024
4: C7-C8-N9-C10 -74°; C8-N9-C10-O11 -9°; N9-C10-N12-C13 176°; C10-N12-C13-C14 -172° | 0.036
5: C7-C8-N9-C10 -159°; C8-N9-C10-O11 8°; N9-C10-N12-C13 -179°; C10-N12-C13-C14 167° | 0.044

C#C[C@H]1CCCC[C@H](OC2CCNCC2)CC1

1: C7-C8-O9-C10 86°; C8-O9-C10-C11 -156°; O9 on C10 equatorial | 0.000
2: C7-C8-O9-C10 150°; C8-O9-C10-C11 -85°; O9 on C10 equatorial | 0.015
3: C7-C8-O9-C10 87°; C8-O9-C10-C11 -154°; O9 on C10 equatorial | 0.049
4: C7-C8-O9-C10 151°; C8-O9-C10-C11 -83°; O9 on C10 equatorial | 0.074
5: C7-C8-O9-C10 86°; C8-O9-C10-C11 84°; O9 on C10 equatorial | 0.083